Conformers of CC(=O)NCC(=O)/C=C(/O)[C@H]1CO1, calculated (gas phase, atoms numbered as in the SMILES, hydrogens last, from a machine-learned potential, ±0.1 kcal/mol):

conformer	shape	ΔE (kcal/mol)
1	C1-C2-N4-C5 -175°; C2-N4-C5-C6 172°; N4-C5-C6-O7 -1°; C5-C6-C8-C9 173°; C8-C9-O10-H21 173°; hydrogen bond O10-H···O13 1.93 Å	0.00
2	C1-C2-N4-C5 164°; C2-N4-C5-C6 -79°; N4-C5-C6-O7 -8°; C5-C6-C8-C9 174°; C8-C9-O10-H21 174°; hydrogen bond O10-H···O13 1.93 Å	1.60
3	C1-C2-N4-C5 -179°; C2-N4-C5-C6 99°; N4-C5-C6-O7 128°; C5-C6-C8-C9 171°; C8-C9-O10-H21 173°; hydrogen bond O10-H···O13 1.93 Å	2.43
4	C1-C2-N4-C5 -179°; C2-N4-C5-C6 -100°; N4-C5-C6-O7 -117°; C5-C6-C8-C9 175°; C8-C9-O10-H21 173°; hydrogen bond O10-H···O13 1.93 Å	2.72
5	C1-C2-N4-C5 9°; C2-N4-C5-C6 77°; N4-C5-C6-O7 -170°; C5-C6-C8-C9 171°; C8-C9-O10-H21 173°; hydrogen bond O10-H···O13 1.92 Å	5.28